Distorted molecules: computed forces (eV/Å, ±0.009) and positions (Å); atoms in the order of the SMILES, hydrogens last

N#Cc1ccc([C@@H]2CC(=O)NC2=O)cc1:

Energy above the relaxed shape: 0.550 eV

atom Fx Fy Fz x y z
N1 -0.313 0.088 0.306 -4.634 2.013 2.275
C2 -0.684 0.418 0.005 -3.704 1.581 1.743
C3 3.125 -1.422 -0.926 -2.601 1.103 1.030
C4 -1.349 0.432 -1.162 -1.405 0.701 1.758
C5 -2.315 0.664 -3.493 -0.305 0.200 1.104
C6 -1.597 0.242 0.502 -0.320 0.079 -0.332
C7 1.555 -0.128 0.249 0.823 -0.479 -1.087
C8 0.786 0.952 -1.407 1.380 -1.829 -0.538
C9 -1.732 2.041 -0.847 2.860 -1.611 -0.230
O10 1.238 -1.081 0.572 3.644 -2.396 0.168
N11 1.110 -0.410 0.495 3.109 -0.249 -0.497
C12 -1.113 -4.798 0.580 2.056 0.502 -0.961
O13 0.195 4.350 -0.947 2.057 1.622 -1.236
C14 0.301 0.310 1.597 -1.473 0.455 -1.063
C15 0.265 0.095 1.710 -2.591 0.966 -0.392
H16 -0.233 0.128 0.647 -1.359 0.796 2.816
H17 2.224 -0.718 1.568 0.537 -0.083 1.596
H18 0.033 -0.060 0.449 0.593 -0.530 -2.163
H19 -0.782 -0.452 1.099 0.917 -2.150 0.348
H20 -0.141 -0.361 -0.116 1.323 -2.607 -1.283
H21 -0.317 -0.180 -0.100 4.020 0.168 -0.325
H22 0.059 -0.145 -0.298 -1.485 0.405 -2.133
H23 -0.316 0.037 -0.487 -3.474 1.288 -0.898

CO/C(CC1CC1)=N/Cc1ccccc1:

Energy above the relaxed shape: 0.531 eV

atom Fx Fy Fz x y z
C1 0.032 -3.171 -1.112 0.562 -1.874 3.261
O2 0.262 -0.238 0.123 -0.640 -1.269 2.794
C3 0.020 0.005 -0.138 -0.776 -1.189 1.451
C4 0.012 -0.013 -0.011 -2.055 -0.465 1.125
C5 -0.027 -0.005 0.004 -1.866 1.033 1.171
C6 0.024 -0.010 0.003 -2.851 1.911 0.454
C7 0.003 -0.010 -0.018 -1.446 1.770 -0.067
N8 -0.034 0.048 -0.008 0.127 -1.659 0.697
C9 -0.003 -0.005 0.008 0.021 -1.549 -0.739
C10 -0.014 0.001 0.048 1.022 -0.578 -1.325
C11 -0.020 -0.029 -0.009 1.706 0.345 -0.540
C12 0.024 0.019 -0.007 2.594 1.245 -1.122
C13 0.006 0.002 -0.023 2.806 1.234 -2.495
C14 0.037 0.033 -0.014 2.124 0.314 -3.287
C15 -0.013 -0.022 -0.034 1.242 -0.584 -2.703
H16 -0.029 -0.170 -0.058 0.500 -1.840 4.344
H17 -0.233 3.749 1.280 0.650 -3.107 2.843
H18 -0.008 -0.205 -0.118 1.433 -1.326 2.908
H19 -0.010 -0.002 0.004 -2.802 -0.769 1.858
H20 0.005 0.005 0.018 -2.420 -0.754 0.140
H21 -0.002 0.006 0.003 -1.481 1.408 2.110
H22 -0.007 -0.001 -0.007 -3.639 1.419 -0.096
H23 -0.005 0.017 0.010 -3.133 2.844 0.915
H24 0.002 0.003 0.007 -1.299 1.192 -0.968
H25 0.000 0.002 0.001 -0.774 2.607 0.041
H26 -0.004 0.008 0.013 0.219 -2.536 -1.163
H27 0.004 -0.003 -0.008 -0.979 -1.256 -1.079
H28 0.002 0.000 0.013 1.544 0.353 0.528
H29 -0.003 -0.001 0.000 3.123 1.953 -0.500
H30 -0.022 -0.012 0.011 3.500 1.931 -2.945
H31 -0.004 -0.002 0.015 2.284 0.295 -4.356
H32 0.000 0.003 0.007 0.719 -1.303 -3.322

COC(=O)C[C@@H](CC=O)SC:

Energy above the relaxed shape: 0.504 eV

atom Fx Fy Fz x y z
C1 -0.048 0.238 0.001 2.971 0.296 -1.483
O2 -0.017 -1.245 -0.046 1.634 0.745 -1.234
C3 -3.163 10.999 1.077 0.761 -0.334 -1.090
O4 2.397 -8.988 -0.850 1.019 -1.411 -1.185
C5 0.547 -0.880 -0.083 -0.634 0.289 -0.768
C6 -0.037 0.027 -0.085 -1.076 -0.073 0.656
C7 0.005 0.047 -0.012 -1.290 -1.568 0.855
C8 -0.054 0.014 -0.053 -2.464 -2.115 0.096
O9 0.034 -0.046 0.044 -3.244 -1.446 -0.540
S10 0.013 0.005 0.006 0.119 0.448 1.919
C11 -0.005 -0.018 -0.017 0.182 2.219 1.602
H12 0.073 -0.036 -0.015 3.566 1.195 -1.593
H13 0.070 -0.008 0.024 3.325 -0.301 -0.647
H14 0.067 0.000 -0.034 3.004 -0.302 -2.390
H15 -0.103 0.031 0.011 -1.343 -0.145 -1.471
H16 0.249 -0.100 -0.062 -0.641 1.368 -0.896
H17 -0.014 0.000 0.032 -2.017 0.442 0.847
H18 0.011 -0.014 0.008 -1.467 -1.788 1.912
H19 -0.029 -0.023 0.038 -0.403 -2.136 0.565
H20 -0.005 0.006 0.005 -2.591 -3.210 0.159
H21 0.004 -0.013 -0.011 0.676 2.433 0.657
H22 0.009 0.008 0.020 0.760 2.657 2.411
H23 -0.006 -0.004 0.003 -0.819 2.646 1.614

FC[C@H]1CC[C@H](F)CC1:

Energy above the relaxed shape: 2.523 eV

atom Fx Fy Fz x y z
F1 0.019 1.461 0.519 2.084 -0.874 2.420
C2 -3.584 -5.710 -0.733 1.325 0.338 2.152
C3 -3.015 0.834 -0.635 0.390 -0.251 0.967
C4 1.540 -0.677 2.660 -0.690 0.943 0.569
C5 0.425 -4.090 -0.019 -1.647 0.588 -0.512
C6 -1.856 4.521 -2.550 -0.796 0.068 -1.686
F7 0.476 -0.087 0.462 -1.700 -0.312 -2.721
C8 2.864 -0.171 -0.948 0.141 -0.995 -1.448
C9 -3.412 0.523 3.475 1.129 -0.623 -0.394
H10 0.913 1.685 0.173 1.988 1.013 1.717
H11 1.865 0.612 -1.436 0.611 0.475 3.055
H12 2.234 2.675 -0.613 -0.319 -1.237 1.319
H13 -0.618 -0.291 -0.409 -0.053 1.843 0.436
H14 -0.028 0.416 0.081 -1.253 1.080 1.492
H15 1.251 0.824 -0.221 -2.286 -0.313 -0.163
H16 -0.086 1.598 -0.686 -2.467 1.211 -0.745
H17 -0.947 -1.865 1.044 -0.237 1.017 -2.155
H18 -1.004 -1.817 0.690 -0.354 -1.887 -1.272
H19 -0.775 0.092 0.024 0.783 -1.168 -2.336
H20 2.213 -2.852 0.113 1.745 -1.341 -0.043
H21 1.522 2.318 -0.992 1.694 0.188 -0.643